# Electron affinities of radicals (computed, isolated molecules, 298.15 K, from a machine-learned potential, ±0.6 kcal/mol)

| radical | anion | electron affinity (kcal/mol) |
| --- | --- | --- |
| [CH2]C(=O)Nc1cc(C2CC2)cc(O)n1 | [CH2-]C(=O)Nc1cc(C2CC2)cc(O)n1 | 47.9 |
| [CH2]C(=O)Nc1cc(C(C)C)cc(Br)n1 | [CH2-]C(=O)Nc1cc(C(C)C)cc(Br)n1 | 51.7 |
| [CH2]C(=O)Nc1cc(C2CC2)cc([N+](=O)[O-])n1 | [CH2-]C(=O)Nc1cc(C2CC2)cc([N+](=O)[O-])n1 | 56.0 |
| [CH2]C(=O)Nc1cc(C#N)cc(S)n1 | [CH2-]C(=O)Nc1cc(C#N)cc(S)n1 | 58.3 |
| CC(=O)Nc1cc(C2CC2)cc([O])n1 | CC(=O)Nc1cc(C2CC2)cc([O-])n1 | 65.0 |
| CC(=O)[N]c1cc(C2CC2)cc(O)n1 | CC(=O)[N-]c1cc(C2CC2)cc(O)n1 | 67.5 |
| CC(=O)[N]c1cc(C(C)C)cc(Br)n1 | CC(=O)[N-]c1cc(C(C)C)cc(Br)n1 | 73.9 |
| CC(=O)Nc1cc(C#N)cc([S])n1 | CC(=O)Nc1cc(C#N)cc([S-])n1 | 75.2 |
| CC(=O)[N]c1cc(C2CC2)cc([N+](=O)[O-])n1 | CC(=O)[N-]c1cc(C2CC2)cc([N+](=O)[O-])n1 | 80.2 |
| CC(=O)[N]c1cc(C#N)cc(S)n1 | CC(=O)[N-]c1cc(C#N)cc(S)n1 | 82.4 |